## Conformers, calculated (isolated molecules, atoms numbered as in the SMILES, hydrogens last, from a machine-learned potential, ±0.1 kcal/mol)

### CCCNS(=O)(=O)CN(C)C

| conformer | shape | relative energy (kcal/mol) |
| --- | --- | --- |
| 1 | C1-C2-C3-N4 -179°; C2-C3-N4-S5 -168°; C3-N4-S5-O6 -179°; N4-S5-C8-N9 -55°; S5-C8-N9-C10 -87° | 0.00 |
| 2 | C1-C2-C3-N4 -64°; C2-C3-N4-S5 -163°; C3-N4-S5-O6 -179°; N4-S5-C8-N9 -55°; S5-C8-N9-C10 149° | 0.04 |
| 3 | C1-C2-C3-N4 60°; C2-C3-N4-S5 81°; C3-N4-S5-O6 -9°; N4-S5-C8-N9 -177°; S5-C8-N9-C10 -65° | 0.87 |
| 4 | C1-C2-C3-N4 179°; C2-C3-N4-S5 84°; C3-N4-S5-O6 -15°; N4-S5-C8-N9 76°; S5-C8-N9-C10 -63° | 1.09 |
| 5 | C1-C2-C3-N4 -178°; C2-C3-N4-S5 -77°; C3-N4-S5-O6 -141°; N4-S5-C8-N9 -178°; S5-C8-N9-C10 -65° | 1.13 |

### FC/N=C\CS

| conformer | shape | relative energy (kcal/mol) |
| --- | --- | --- |
| 1 | F1-C2-N3-C4 -8°; N3-C4-C5-S6 97°; C4-C5-S6-H12 -69° | 0.00 |
| 2 | F1-C2-N3-C4 -5°; N3-C4-C5-S6 -172°; C4-C5-S6-H12 69° | 0.79 |
| 3 | F1-C2-N3-C4 -171°; N3-C4-C5-S6 115°; C4-C5-S6-H12 -57° | 1.59 |
| 4 | F1-C2-N3-C4 174°; N3-C4-C5-S6 81°; C4-C5-S6-H12 57° | 2.01 |
| 5 | F1-C2-N3-C4 -177°; N3-C4-C5-S6 97°; C4-C5-S6-H12 168° | 2.86 |

### C1CO[C@@H]2[C@@H](C1)CO[C@@H]1CCC[C@@H]21

| conformer | shape | relative energy (kcal/mol) |
| --- | --- | --- |
| 1 | C13 on C4 equatorial; C7 on C5 equatorial; O3 on C4 equatorial; C6 on C5 equatorial; C10 on C9 equatorial; C12 on C13 equatorial | 0.00 |
| 2 | differs in other angles | 5.97 |

### N[C@@H](CC(=O)O)c1ccc(F)cc1

| conformer | shape | relative energy (kcal/mol) |
| --- | --- | --- |
| 1 | H14-N1-C2-C3 -175°; N1-C2-C3-C4 -63°; C2-C3-C4-O5 -3°; C3-C4-O6-H19 180°; N1-C2-C7-C8 -44°; hydrogen bond N1-H···O5 2.29 Å | 0.00 |
| 2 | H14-N1-C2-C3 -72°; N1-C2-C3-C4 -63°; C2-C3-C4-O5 -144°; C3-C4-O6-H19 -3°; N1-C2-C7-C8 117°; hydrogen bond O6-H···N1 1.79 Å | 1.40 |
| 3 | H14-N1-C2-C3 74°; N1-C2-C3-C4 61°; C2-C3-C4-O5 139°; C3-C4-O6-H19 8°; N1-C2-C7-C8 143°; hydrogen bond O6-H···N1 1.80 Å | 1.66 |
| 4 | H14-N1-C2-C3 63°; N1-C2-C3-C4 178°; C2-C3-C4-O5 -127°; C3-C4-O6-H19 180°; N1-C2-C7-C8 135° | 2.32 |